## Bonds broken and formed (computed, isolated molecules, 298.15 K, bond dissociation enthalpies in kcal/mol, ±0.5 kcal/mol)

C#CCN(CC#N)C(=O)O + hydrogen sulfide (S) → O=C(O)S + C#CCNCC#N: ΔH 11.5 kcal/mol
  broken: C-N in C#CCN(CC#N)C(=O)O 97.0, S-H in hydrogen sulfide (S) 90.9
  formed: C-S in O=C(O)S 78.1, N-H in C#CCNCC#N 98.3

COCN(C)C(=O)CC1CC1 + chloromethane (CCl) → methane (C) + COCN(CCl)C(=O)CC1CC1: ΔH -6.8 kcal/mol
  broken: H-C in COCN(C)C(=O)CC1CC1 93.2, C-Cl in chloromethane (CCl) 83.6
  formed: H-C in methane (C) 104.7, C-Cl in COCN(CCl)C(=O)CC1CC1 78.9

CSc1cccc(OCC(=O)O)c1 + hydrogen ([H][H]) → O=C(O)COc1cccc(S)c1 + methane (C): ΔH -13.3 kcal/mol
  broken: S-C in CSc1cccc(OCC(=O)O)c1 67.2, H-H in hydrogen ([H][H]) 104.1
  formed: S-H in O=C(O)COc1cccc(S)c1 79.9, C-H in methane (C) 104.7

CC(CC(N)=O)OC(=O)CN + methane (C) → CC(C)OC(=O)CN + acetamide (CC(N)=O): ΔH 3.0 kcal/mol
  broken: C-C in CC(CC(N)=O)OC(=O)CN 86.6, C-H in methane (C) 104.7
  formed: C-C in CC(C)OC(=O)CN 89.8, C-H in acetamide (CC(N)=O) 98.5

Clc1ccc(Br)s1 + hydrogen bromide (Br) → Brc1ccc(Br)s1 + hydrogen chloride (Cl): ΔH -1.7 kcal/mol
  broken: C-Cl in Clc1ccc(Br)s1 97.4, Br-H in hydrogen bromide (Br) 87.2
  formed: C-Br in Brc1ccc(Br)s1 83.3, Cl-H in hydrogen chloride (Cl) 103.0